**Computed effects of one substituent (isolated molecules, 298.15 K, ±2 kJ/mol)**

Bond dissociation enthalpy

substituent: molecule, product, bond dissociation enthalpy (kJ/mol)
fluoro: NCc1cccc(C(=O)OCF)c1, NCc1cccc([C]=O)c1 + [O]CF, 396.5
chloro: NCc1cccc(C(=O)OCCl)c1, NCc1cccc([C]=O)c1 + [O]CCl, 399.0
cyano: N#CCOC(=O)c1cccc(CN)c1, N#CC[O] + NCc1cccc([C]=O)c1, 421.4
acetoxy: CC(=O)OCOC(=O)c1cccc(CN)c1, CC(=O)OC[O] + NCc1cccc([C]=O)c1, 405.4
carboxy: NCc1cccc(C(=O)OCC(=O)O)c1, NCc1cccc([C]=O)c1 + [O]CC(=O)O, 422.5

Deprotonation enthalpy

substituent: molecule, product, deprotonation enthalpy (kJ/mol)
methoxy: COCNC(=O)OCCN, COC[N-]C(=O)OCCN, 1482.8
methyl: CCNC(=O)OCCN, CC[N-]C(=O)OCCN, 1498.8
H: CNC(=O)OCCN, C[N-]C(=O)OCCN, 1497.4
vinyl: C=CCNC(=O)OCCN, C=CC[N-]C(=O)OCCN, 1484.2
carbamoyl: NCCOC(=O)NCC(N)=O, NCCOC(=O)[N-]CC(N)=O, 1447.5

Proton affinity

substituent: molecule, product, proton affinity (kJ/mol)
allyl: C=CCC(CO)CC(=C)C, C=CCC(C[OH2+])CC(=C)C, 848.6
cyclobutyl: C=C(C)CC(CO)C1CCC1, C=C(C)CC(C[OH2+])C1CCC1, 843.4
cyclopropyl: C=C(C)CC(CO)C1CC1, C=C(C)CC(C[OH2+])C1CC1, 837.0
4-fluorophenyl: C=C(C)CC(CO)c1ccc(F)cc1, C=C(C)CC(C[OH2+])c1ccc(F)cc1, 833.1
H: C=C(C)CCCO, C=C(C)CCC[OH2+], 831.2